**Conformers (calculated, isolated molecules, atoms numbered as in the SMILES, hydrogens last, ±0.1 kcal/mol)**

**C=C[C@@H](OC/C=C\CN)c1cccs1**

conformer: shape | ΔE (kcal/mol)
- 1: C1-C2-C3-O4 125°; C2-C3-O4-C5 -174°; C3-O4-C5-C6 68°; O4-C5-C6-C7 -122°; C6-C7-C8-N9 -111° | 0.00
- 2: C1-C2-C3-O4 126°; C2-C3-O4-C5 -169°; C3-O4-C5-C6 -169°; O4-C5-C6-C7 117°; C6-C7-C8-N9 -114° | 0.31
- 3: C1-C2-C3-O4 0°; C2-C3-O4-C5 -175°; C3-O4-C5-C6 65°; O4-C5-C6-C7 -129°; C6-C7-C8-N9 -114° | 0.47
- 4: C1-C2-C3-O4 -136°; C2-C3-O4-C5 -168°; C3-O4-C5-C6 177°; O4-C5-C6-C7 109°; C6-C7-C8-N9 115° | 0.68
- 5: C1-C2-C3-O4 121°; C2-C3-O4-C5 -67°; C3-O4-C5-C6 -178°; O4-C5-C6-C7 -63°; C6-C7-C8-N9 104° | 1.15

**C=C[C@@H](OC/C=C\CO)C(C)(C)C**

- 1: C1-C2-C3-O4 -17°; C2-C3-O4-C5 -77°; C3-O4-C5-C6 -72°; O4-C5-C6-C7 -58°; C6-C7-C8-O9 -8°; hydrogen bond O9-H···O4 1.87 Å | 0.00
- 2: C1-C2-C3-O4 127°; C2-C3-O4-C5 -68°; C3-O4-C5-C6 -178°; O4-C5-C6-C7 -37°; C6-C7-C8-O9 85°; hydrogen bond O9-H···O4 2.10 Å | 0.29
- 3: C1-C2-C3-O4 -17°; C2-C3-O4-C5 -72°; C3-O4-C5-C6 -162°; O4-C5-C6-C7 -54°; C6-C7-C8-O9 -7°; hydrogen bond O9-H···O4 1.82 Å | 0.56
- 4: C1-C2-C3-O4 127°; C2-C3-O4-C5 -73°; C3-O4-C5-C6 -74°; O4-C5-C6-C7 117°; C6-C7-C8-O9 122° | 0.72
- 5: C1-C2-C3-O4 128°; C2-C3-O4-C5 -120°; C3-O4-C5-C6 65°; O4-C5-C6-C7 49°; C6-C7-C8-O9 17°; hydrogen bond O9-H···O4 1.84 Å | 1.25

**C=C[C@@H](OC/C=C\CO)OC(F)(F)F**

- 1: C1-C2-C3-O4 125°; C2-C3-O4-C5 -171°; C3-O4-C5-C6 63°; O4-C5-C6-C7 50°; C6-C7-C8-O9 146° | 0.00
- 2: C1-C2-C3-O4 6°; C2-C3-O4-C5 -171°; C3-O4-C5-C6 171°; O4-C5-C6-C7 121°; C6-C7-C8-O9 118° | 0.57
- 3: C1-C2-C3-O4 -126°; C2-C3-O4-C5 -168°; C3-O4-C5-C6 -180°; O4-C5-C6-C7 -144°; C6-C7-C8-O9 -50° | 1.06
- 4: C1-C2-C3-O4 129°; C2-C3-O4-C5 -172°; C3-O4-C5-C6 172°; O4-C5-C6-C7 120°; C6-C7-C8-O9 122° | 1.14
- 5: C1-C2-C3-O4 21°; C2-C3-O4-C5 68°; C3-O4-C5-C6 -156°; O4-C5-C6-C7 121°; C6-C7-C8-O9 121° | 1.17

**C=C[C@@H](OC/C=C\CO)P(C)C**

- 1: C1-C2-C3-O4 126°; C2-C3-O4-C5 -76°; C3-O4-C5-C6 170°; O4-C5-C6-C7 -67°; C6-C7-C8-O9 82°; hydrogen bond O9-H···O4 2.03 Å | 0.00
- 2: C1-C2-C3-O4 137°; C2-C3-O4-C5 -154°; C3-O4-C5-C6 67°; O4-C5-C6-C7 42°; C6-C7-C8-O9 24°; hydrogen bond O9-H···O4 1.84 Å | 0.72
- 3: C1-C2-C3-O4 -14°; C2-C3-O4-C5 -80°; C3-O4-C5-C6 176°; O4-C5-C6-C7 -115°; C6-C7-C8-O9 -117° | 1.05
- 4: C1-C2-C3-O4 -18°; C2-C3-O4-C5 -77°; C3-O4-C5-C6 175°; O4-C5-C6-C7 -11°; C6-C7-C8-O9 75°; hydrogen bond O9-H···O4 2.09 Å | 1.15

**C=C[C@@H](OC/C=C\CO)c1ccc(Cl)cc1**

- 1: C1-C2-C3-O4 -5°; C2-C3-O4-C5 -172°; C3-O4-C5-C6 66°; O4-C5-C6-C7 56°; C6-C7-C8-O9 -94° | 0.00
- 2: C1-C2-C3-O4 -7°; C2-C3-O4-C5 -87°; C3-O4-C5-C6 -71°; O4-C5-C6-C7 -49°; C6-C7-C8-O9 -17°; hydrogen bond O9-H···O4 1.87 Å | 0.38
- 3: C1-C2-C3-O4 -9°; C2-C3-O4-C5 -80°; C3-O4-C5-C6 178°; O4-C5-C6-C7 -18°; C6-C7-C8-O9 78°; hydrogen bond O9-H···O4 2.08 Å | 1.51
- 4: C1-C2-C3-O4 126°; C2-C3-O4-C5 -168°; C3-O4-C5-C6 -177°; O4-C5-C6-C7 114°; C6-C7-C8-O9 115° | 1.99
- 5: C1-C2-C3-O4 -2°; C2-C3-O4-C5 -170°; C3-O4-C5-C6 -179°; O4-C5-C6-C7 102°; C6-C7-C8-O9 120° | 2.26

**C=C[C@@H](OC/C=C/CO)c1ccco1**

- 1: C1-C2-C3-O4 129°; C2-C3-O4-C5 -148°; C3-O4-C5-C6 -58°; O4-C5-C6-C7 115°; C6-C7-C8-O9 116° | 0.00
- 2: C1-C2-C3-O4 -4°; C2-C3-O4-C5 -176°; C3-O4-C5-C6 173°; O4-C5-C6-C7 124°; C6-C7-C8-O9 120° | 0.26
- 3: C1-C2-C3-O4 0°; C2-C3-O4-C5 -170°; C3-O4-C5-C6 175°; O4-C5-C6-C7 126°; C6-C7-C8-O9 121° | 0.63
- 4: C1-C2-C3-O4 122°; C2-C3-O4-C5 -175°; C3-O4-C5-C6 177°; O4-C5-C6-C7 -1°; C6-C7-C8-O9 -120° | 0.70
- 5: C1-C2-C3-O4 7°; C2-C3-O4-C5 80°; C3-O4-C5-C6 -169°; O4-C5-C6-C7 126°; C6-C7-C8-O9 119° | 1.05